Geometry of CC(=O)C/C=C\C=N/CC(C)=O, C9H13NO2, calculated (isolated molecules, Å, at the energy minimum)

25
CC(=O)C/C=C\C=N/CC(C)=O C9H13NO2
H -1.3520 0.4943 -0.8711
H 1.9267 -1.8082 0.9443
C 0.0915 -0.8944 1.4779
N 0.1428 1.8392 -1.6327
H 1.2455 0.7289 0.7919
H -1.3846 -1.9997 -1.5808
O -1.0430 -1.1930 1.1688
C 0.0297 2.6038 -0.6204
C -0.8147 2.4215 0.5871
C 1.1585 -1.9273 1.7094
H 0.2076 -2.7416 -1.8846
H -1.6365 3.1217 0.6939
C 0.2445 -0.6203 -1.6644
H 1.0837 0.6614 2.5365
C -0.4320 -1.8911 -2.0992
H -0.6355 -1.8466 -3.1697
H 0.7291 -2.9224 1.6492
H 1.6295 -1.7793 2.6808
C -0.6035 1.5257 1.5543
H -1.1886 0.6152 -2.6264
H 0.5995 3.5314 -0.6643
O 1.3936 -0.5929 -1.2824
C 0.5303 0.5539 1.5996
C -0.6301 0.6180 -1.6877
H -1.2921 1.5016 2.3898

Rotational constants (GHz): 1.058, 0.951, 0.623